Reaction enthalpies from bond strengths (calculated, isolated molecules, 298.15 K, bond dissociation enthalpies in kJ/mol, from a machine-learned potential, ±3 kJ/mol)

C=C(C)CC(=O)OC(=O)CCC#N + OO → C=C(C)CC(=O)O + N#CCCC(=O)OO: ΔH -59 kJ/mol
  broken: C-O in C=C(C)CC(=O)OC(=O)CCC#N 381, O-O in OO 210
  formed: C-O in C=C(C)CC(=O)O 455, O-O in N#CCCC(=O)OO 195

C=CCCC(=O)OC(=O)CC(F)F + [H][H] → C=CCCC(=O)O + O=CCC(F)F: ΔH -22 kJ/mol
  broken: O-C in C=CCCC(=O)OC(=O)CC(F)F 380, H-H in [H][H] 435
  formed: O-H in C=CCCC(=O)O 460, C-H in O=CCC(F)F 377

C=CCCC(=O)OC(=O)Cc1ccc(Cl)cc1 + F → Fc1ccc(Cl)cc1 + C=CCCC(=O)OC(C)=O: ΔH 47 kJ/mol
  broken: C-C in C=CCCC(=O)OC(=O)Cc1ccc(Cl)cc1 417, F-H in F 570
  formed: C-F in Fc1ccc(Cl)cc1 529, C-H in C=CCCC(=O)OC(C)=O 411

C=CCCC(=O)OC(=O)Cc1ccccc1 + OO → C=CCCC(=O)O + O=C(Cc1ccccc1)OO: ΔH -57 kJ/mol
  broken: C-O in C=CCCC(=O)OC(=O)Cc1ccccc1 383, O-O in OO 210
  formed: C-O in C=CCCC(=O)O 458, O-O in O=C(Cc1ccccc1)OO 192